# Electron affinities of radicals, computed (gas phase, 298.15 K, from a machine-learned potential, ±0.5 kcal/mol)

radical	anion	electron affinity (kcal/mol)
CC(C)(C[NH])C(F)(F)F	CC(C)(C[NH-])C(F)(F)F	26.8